Computed bond dissociation enthalpy by substituent (isolated molecules, 298.15 K, ±2 kJ/mol)

substituent: molecule, product, bond dissociation enthalpy (kJ/mol)
vinyl: C=CCNC(=O)NCBr, C=CCNC(=O)N[CH]Br + [H], 404.9
amino: NCNC(=O)NCBr, NCNC(=O)N[CH]Br + [H], 404.2
isopropyl: CC(C)CNC(=O)NCBr, CC(C)CNC(=O)N[CH]Br + [H], 403.7
H: CNC(=O)NCBr, CNC(=O)N[CH]Br + [H], 404.4
formyl: O=CCNC(=O)NCBr, O=CCNC(=O)N[CH]Br + [H], 404.9

methoxy: COc1cccc(NCC(=O)O)c1, COc1c[c]ccc1 + [NH]CC(=O)O, 422.7
chloro: O=C(O)CNc1cccc(Cl)c1, [NH]CC(=O)O + Clc1c[c]ccc1, 424.1
phenyl: O=C(O)CNc1cccc(-c2ccccc2)c1, [NH]CC(=O)O + [c]1cccc(-c2ccccc2)c1, 422.4
hydroxymethyl: O=C(O)CNc1cccc(CO)c1, [NH]CC(=O)O + OCc1c[c]ccc1, 423.0
acetoxy: CC(=O)Oc1cccc(NCC(=O)O)c1, CC(=O)Oc1c[c]ccc1 + [NH]CC(=O)O, 424.5

cyclopropyl: N#CCC(O)CC1CC1, N#CCC([O])CC1CC1 + [H], 447.9
fluoro: N#CCC(O)CF, N#CCC([O])CF + [H], 455.7
amino: N#CCC(O)CN, N#CCC([O])CN + [H], 452.5
dimethylamino: CN(C)CC(O)CC#N, CN(C)CC([O])CC#N + [H], 439.5
hydroxymethyl: N#CCC(O)CCO, N#CCC([O])CCO + [H], 454.0